Conformers, computed (gas phase, atoms numbered as in the SMILES, hydrogens last, ±0.4 kJ/mol):

**NC(=O)N[N+](=O)[O-]**

conformer: shape, energy above the lowest (kJ/mol)
1: H8-N1-C2-O3 3°; N1-C2-N4-N5 18°; C2-N4-N5-O6 162°; hydrogen bond N1-H···O7 1.96 Å, 0.0
2: H8-N1-C2-O3 -9°; N1-C2-N4-N5 180°; C2-N4-N5-O6 49°, 28.6

**CS(=O)(=O)[C@@]12NCC[C@@H]1CCC[C@@H]2CCCc1ccccc1**

1: C1-S2-C5-N6 -161°; C12-C13-C14-C15 69°; C13-C14-C15-C16 73°; C14-C15-C16-C17 -75°; C15-C16-C17-C18 125°; S2 on C5 equatorial; N6 on C5 axial; C8 on C9 equatorial; C14 on C13 equatorial, 0.0
2: C1-S2-C5-N6 159°; C12-C13-C14-C15 59°; C13-C14-C15-C16 60°; C14-C15-C16-C17 177°; C15-C16-C17-C18 -85°; S2 on C5 equatorial; N6 on C5 axial; C8 on C9 equatorial; C14 on C13 equatorial, 1.9
3: C1-S2-C5-N6 29°; C12-C13-C14-C15 -45°; C13-C14-C15-C16 -164°; C14-C15-C16-C17 67°; C15-C16-C17-C18 64°; S2 on C5 equatorial; N6 on C5 axial; C8 on C9 equatorial; C14 on C13 equatorial, 2.6
4: C1-S2-C5-N6 156°; C12-C13-C14-C15 -45°; C13-C14-C15-C16 -171°; C14-C15-C16-C17 -60°; C15-C16-C17-C18 108°; S2 on C5 equatorial; N6 on C5 axial; C8 on C9 equatorial; C14 on C13 equatorial, 6.7
5: C1-S2-C5-N6 -84°; C12-C13-C14-C15 63°; C13-C14-C15-C16 68°; C14-C15-C16-C17 -79°; C15-C16-C17-C18 115°, 9.5

**CS(=O)(=O)[C@@]12NCC[C@@H]1CCC[C@H]2CCCc1ccccc1**

1: C1-S2-C5-N6 39°; C12-C13-C14-C15 -68°; C13-C14-C15-C16 -173°; C14-C15-C16-C17 61°; C15-C16-C17-C18 71°; S2 on C5 axial; N6 on C5 equatorial; C8 on C9 axial; C14 on C13 equatorial, 0.0
2: C1-S2-C5-N6 -42°; C12-C13-C14-C15 -75°; C13-C14-C15-C16 -53°; C14-C15-C16-C17 -46°; C15-C16-C17-C18 -50°, 2.0
3: C1-S2-C5-N6 54°; C12-C13-C14-C15 -76°; C13-C14-C15-C16 -180°; C14-C15-C16-C17 179°; C15-C16-C17-C18 -84°; S2 on C5 axial; N6 on C5 equatorial; C8 on C9 axial; C14 on C13 equatorial, 6.0
4: C1-S2-C5-N6 -151°; C12-C13-C14-C15 -50°; C13-C14-C15-C16 -58°; C14-C15-C16-C17 -178°; C15-C16-C17-C18 94°; S2 on C5 equatorial; N6 on C5 axial; C8 on C9 equatorial; C14 on C13 axial, 8.6
5: C1-S2-C5-N6 54°; C12-C13-C14-C15 -67°; C13-C14-C15-C16 -174°; C14-C15-C16-C17 -55°; C15-C16-C17-C18 105°, 12.0